## Calculated reaction enthalpies from bond strengths (gas phase, 298.15 K, bond dissociation enthalpies in kJ/mol, ±2 kJ/mol)

C#Cc1ccc(CC)s1 + OO -> CCc1ccc(O)s1 + C#CO; broken C-C in C#Cc1ccc(CC)s1 604, O-O in OO 210; formed C-O in CCc1ccc(O)s1 461, C-O in C#CO 512; ΔH 814 - 973 = -159 kJ/mol

C=Cc1ccc(C=C)s1 + N -> C=Cc1ccc(N)s1 + C=C; broken C-C in C=Cc1ccc(C=C)s1 511, N-H in N 449; formed C-N in C=Cc1ccc(N)s1 440, C-H in C=C 462; ΔH 960 - 902 = 58 kJ/mol

C=Cc1ccc(CO)s1 + ClCl -> C=Cc1sc(CO)cc1Cl + Cl; broken C-H in C=Cc1ccc(CO)s1 484, Cl-Cl in ClCl 242; formed C-Cl in C=Cc1sc(CO)cc1Cl 413, H-Cl in Cl 431; ΔH 726 - 844 = -118 kJ/mol

CC(=O)c1ccc(O)s1 + C -> CC + O=Cc1ccc(O)s1; broken C-C in CC(=O)c1ccc(O)s1 354, C-H in C 438; formed C-C in CC 377, C-H in O=Cc1ccc(O)s1 377; ΔH 792 - 754 = 38 kJ/mol